# Conformers (calculated, gas phase, atoms numbered as in the SMILES, hydrogens last, ±0.004 eV)

## CO[C@@H]1C[C@@H]2CN[C@H](Cl)[C@@H]3CCC[C@@]23N1

{"conformer": "1", "shape": "C1-O2-C3-C4 174°; C4 on C5 equatorial; Cl9 on C8 axial; C11 on C10 equatorial; C13 on C14 equatorial; N15 on C14 axial", "delta_e_ev": 0.000}
{"conformer": "2", "shape": "C1-O2-C3-C4 65°; C4 on C5 equatorial; Cl9 on C8 axial; C11 on C10 equatorial; C13 on C14 equatorial; N15 on C14 axial", "delta_e_ev": 0.085}
{"conformer": "3", "shape": "C1-O2-C3-C4 -79°; C4 on C5 equatorial; Cl9 on C8 axial; C11 on C10 equatorial; C13 on C14 equatorial; N15 on C14 axial", "delta_e_ev": 0.114}
{"conformer": "4", "shape": "C1-O2-C3-C4 -171°; C4 on C5 equatorial; Cl9 on C8 axial; C11 on C10 equatorial; C13 on C14 equatorial; N15 on C14 axial", "delta_e_ev": 0.212}
{"conformer": "5", "shape": "C1-O2-C3-C4 -179°; hydrogen bond N7-H···O2 2.10 Å", "delta_e_ev": 0.216}

## CO[C@@H]1C[C@@H]2CNC[C@@H](C(=O)Oc3cnccn3)C[C@H]21

{"conformer": "1", "shape": "C1-O2-C3-C4 -74°; C8-C9-C10-O11 100°; C9-C10-O12-C13 176°; C10-O12-C13-C14 63°", "delta_e_ev": 0.000}
{"conformer": "2", "shape": "C1-O2-C3-C4 -72°; C8-C9-C10-O11 94°; C9-C10-O12-C13 178°; C10-O12-C13-C14 -68°", "delta_e_ev": 0.018}
{"conformer": "3", "shape": "C1-O2-C3-C4 175°; C8-C9-C10-O11 -130°; C9-C10-O12-C13 -180°; C10-O12-C13-C14 -67°", "delta_e_ev": 0.031}
{"conformer": "4", "shape": "C1-O2-C3-C4 173°; C8-C9-C10-O11 -136°; C9-C10-O12-C13 174°; C10-O12-C13-C14 60°", "delta_e_ev": 0.034}
{"conformer": "5", "shape": "C1-O2-C3-C4 -73°; C8-C9-C10-O11 36°; C9-C10-O12-C13 -176°; C10-O12-C13-C14 -60°", "delta_e_ev": 0.043}

## CO[C@@H]1C[C@@H]2CNCN(C(C)=O)[C@@H]2CS1

{"conformer": "1", "shape": "C1-O2-C3-C4 -167°; C8-N9-C10-C11 14°; O2 on C3 axial; C6 on C5 axial; N9 on C13 equatorial", "delta_e_ev": 0.000}
{"conformer": "2", "shape": "C1-O2-C3-C4 -166°; C8-N9-C10-C11 -178°; O2 on C3 axial; C6 on C5 axial; N9 on C13 equatorial", "delta_e_ev": 0.013}
{"conformer": "3", "shape": "C1-O2-C3-C4 -167°; C8-N9-C10-C11 12°; O2 on C3 axial; C6 on C5 axial; N9 on C13 equatorial", "delta_e_ev": 0.090}
{"conformer": "4", "shape": "C1-O2-C3-C4 -166°; C8-N9-C10-C11 -178°; O2 on C3 axial; C6 on C5 axial; N9 on C13 equatorial", "delta_e_ev": 0.102}
{"conformer": "5", "shape": "C1-O2-C3-C4 -78°; C8-N9-C10-C11 14°; O2 on C3 axial; C6 on C5 axial; N9 on C13 equatorial", "delta_e_ev": 0.151}